## Isomers (calculated, gas phase, 298.15 K)

### C5H8F3NO2 (±0.9 kJ/mol)

isomer,ΔH relative to the lowest isomer listed (kJ/mol)
COC[C@H]1C[N@]1OC(F)(F)F,0
COC[C@H]1C[N@@]1OC(F)(F)F,7

### C6H8F2O3 (±2 kJ/mol)

isomer,ΔH relative to the lowest isomer listed (kJ/mol)
CC(=O)OCC(=O)CC(F)F,0
COC(=O)/C=C/[C@H](O)C(F)F,65
O=C(CC(F)F)[C@H](O)[C@H]1CO1,154